## Reaction energies, computed (isolated molecules, 298.15 K, ±2 kJ/mol)

{"reaction": "CC(=O)COCBr + N (ammonia) ⇌ CC(=O)COCN + Br (hydrogen bromide)", "reaction_enthalpy_kj_per_mol": 3.4}
{"reaction": "COCO[SiH3] + ClCl (chlorine) ⇌ COC(Cl)O[SiH3] + Cl (hydrogen chloride)", "reaction_enthalpy_kj_per_mol": -141.0}
{"reaction": "NCCC#CCC(N)=O + ClCl (chlorine) ⇌ NCC(Cl)C#CCC(N)=O + Cl (hydrogen chloride)", "reaction_enthalpy_kj_per_mol": -117.3}
{"reaction": "N#CCC(=O)NCCl + C (methane) ⇌ CC#N (acetonitrile) + CC(=O)NCCl", "reaction_enthalpy_kj_per_mol": 2.0}
{"reaction": "CC(C)(C)CC(N)(N)O ⇌ CC(C)(C)C=C(N)N + O (water)", "reaction_enthalpy_kj_per_mol": 54.4}
{"reaction": "COC(=O)CSCC=O + [H][H] (hydrogen) ⇌ COC(=O)CSCCO", "reaction_enthalpy_kj_per_mol": -81.2}